## Calculated proton affinities (isolated molecules, 298.15 K, ±2 kJ/mol)

### COCNS(=O)(=O)c1cccc([N+](=O)[O-])c1

ion formed: atom; proton affinity (kJ/mol)
- C[OH+]CNS(=O)(=O)c1cccc([N+](=O)[O-])c1: O; 824
- COCNS(=O)(=[OH+])c1cccc([N+](=O)[O-])c1: O; 814

### CP(C)(=O)CO

- CP(C)(=[OH+])CO: O; 915

### C#Cc1nccc(C(C)=O)n1

- C#Cc1nccc(C(C)=O)[nH+]1: N; 897
- C#Cc1nc(C(C)=O)cc[nH+]1: N; 887
- C#Cc1nccc(C(C)=[OH+])n1: O; 836

### CCOC1(C(=O)Oc2ccc[nH]2)C(NO)C1[Si](C)(C)C

- CCOC1(C(=O)Oc2ccc[nH]2)C([NH2+]O)C1[Si](C)(C)C: N; 926
- CC[OH+]C1(C(=O)Oc2ccc[nH]2)C(NO)C1[Si](C)(C)C: O; 841
- CCOC1(C(=O)[OH+]c2ccc[nH]2)C(NO)C1[Si](C)(C)C: O; 803